Computed conformers (gas phase, atoms numbered as in the SMILES, hydrogens last, ±0.1 kcal/mol)

C#C[C@H]([C@H]1CC[C@H]2C[C@@H]2[C@H]1C(F)F)[C@H]1N[C@H](Br)CCO1

conformer: shape | energy above the lowest (kcal/mol)
1: C2-C3-C4-C5 -47°; C9-C10-C11-F12 -171°; C2-C3-C14-N15 57° | 0.00
2: C2-C3-C4-C5 -32°; C9-C10-C11-F12 70°; C2-C3-C14-N15 62° | 1.16
3: C2-C3-C4-C5 19°; C9-C10-C11-F12 70°; C2-C3-C14-N15 57° | 1.74
4: C2-C3-C4-C5 17°; C9-C10-C11-F12 -169°; C2-C3-C14-N15 58° | 2.95

C#C[C@H]([C@@H]1CC[C@H]2C[C@H]2[C@H]1C(F)F)[C@@H]1N[C@@H](Br)CCO1

1: C2-C3-C4-C5 81°; C9-C10-C11-F12 71°; C2-C3-C14-N15 -53° | 0.00
2: C2-C3-C4-C5 -172°; C9-C10-C11-F12 -55°; C2-C3-C14-N15 58° | 0.54
3: C2-C3-C4-C5 72°; C9-C10-C11-F12 74°; C2-C3-C14-N15 173° | 0.68
4: C2-C3-C4-C5 -151°; C9-C10-C11-F12 -41°; C2-C3-C14-N15 58° | 0.71
5: C2-C3-C4-C5 -171°; C9-C10-C11-F12 71°; C2-C3-C14-N15 57° | 1.07

C#C[C@](/C=N/O)(OB(O)OCN)c1cnc(C(F)(F)F)nn1

1: C2-C3-C4-N5 18°; C4-N5-O6-H25 178°; C2-C3-O7-B8 -60°; C3-O7-B8-O9 20°; O7-B8-O9-H26 13° | 0.00
2: C2-C3-C4-N5 120°; C4-N5-O6-H25 179°; C2-C3-O7-B8 -63°; C3-O7-B8-O9 170°; O7-B8-O9-H26 177° | 0.84
3: C2-C3-C4-N5 15°; C4-N5-O6-H25 179°; C2-C3-O7-B8 -63°; C3-O7-B8-O9 177°; O7-B8-O9-H26 -169°; hydrogen bond O9-H···N12 1.97 Å | 2.40
4: C2-C3-C4-N5 -132°; C4-N5-O6-H25 -178°; C2-C3-O7-B8 -52°; C3-O7-B8-O9 -6°; O7-B8-O9-H26 -1°; hydrogen bond O9-H···N22 2.18 Å | 2.73
5: C2-C3-C4-N5 -7°; C4-N5-O6-H25 -179°; C2-C3-O7-B8 -171°; C3-O7-B8-O9 177°; O7-B8-O9-H26 177° | 2.80

C#C[C@H](C[C@H](C)[C@]12C[C@@H](C(C)=O)C[C@@H]1CCS2)[C@@H](C)n1cccn1

1: C2-C3-C4-C5 178°; C3-C4-C5-C6 -64°; C4-C5-C7-C8 -77°; C8-C9-C10-C11 -73°; C2-C3-C18-C19 -51° | 0.00
2: C2-C3-C4-C5 179°; C3-C4-C5-C6 -62°; C4-C5-C7-C8 -76°; C8-C9-C10-C11 -56°; C2-C3-C18-C19 -51° | 0.50
3: C2-C3-C4-C5 84°; C3-C4-C5-C6 -89°; C4-C5-C7-C8 -73°; C8-C9-C10-C11 -71°; C2-C3-C18-C19 67° | 1.72
4: C2-C3-C4-C5 -59°; C3-C4-C5-C6 -95°; C4-C5-C7-C8 -74°; C8-C9-C10-C11 -73°; C2-C3-C18-C19 -172° | 3.66
5: C2-C3-C4-C5 82°; C3-C4-C5-C6 -56°; C4-C5-C7-C8 66°; C8-C9-C10-C11 -161°; C2-C3-C18-C19 -51° | 4.62

C#C[C@H](C[C@H](C)[C@@]12C[C@@H](C(C)=O)C[C@@H]1CCS2)[C@H](C)n1cccn1

1: C2-C3-C4-C5 154°; C3-C4-C5-C6 -64°; C4-C5-C7-C8 -172°; C8-C9-C10-C11 -71°; C2-C3-C18-C19 -59° | 0.00
2: C2-C3-C4-C5 156°; C3-C4-C5-C6 -65°; C4-C5-C7-C8 -179°; C8-C9-C10-C11 -78°; C2-C3-C18-C19 -59° | 0.04
3: C2-C3-C4-C5 152°; C3-C4-C5-C6 -67°; C4-C5-C7-C8 -170°; C8-C9-C10-C11 -74°; C2-C3-C18-C19 -59° | 0.15
4: C2-C3-C4-C5 62°; C3-C4-C5-C6 -102°; C4-C5-C7-C8 -175°; C8-C9-C10-C11 -66°; C2-C3-C18-C19 -58° | 0.24
5: C2-C3-C4-C5 -40°; C3-C4-C5-C6 -53°; C4-C5-C7-C8 -170°; C8-C9-C10-C11 -68°; C2-C3-C18-C19 -60° | 1.70

C#C[C@H](C[C@H](O)C=C)C(=O)[C@H]1CCC[C@H]1/C=N/c1nnns1

1: C2-C3-C4-C5 -171°; C3-C4-C5-O6 -52°; C4-C5-O6-H28 75°; C4-C5-C7-C8 -102°; C2-C3-C9-O10 -143°; hydrogen bond O6-H···O10 2.07 Å | 0.00
2: C2-C3-C4-C5 140°; C3-C4-C5-O6 53°; C4-C5-O6-H28 29°; C4-C5-C7-C8 124°; C2-C3-C9-O10 149°; hydrogen bond O6-H···O10 1.96 Å | 0.49
3: C2-C3-C4-C5 -59°; C3-C4-C5-O6 -52°; C4-C5-O6-H28 -69°; C4-C5-C7-C8 -1°; C2-C3-C9-O10 -178° | 0.75
4: C2-C3-C4-C5 65°; C3-C4-C5-O6 -171°; C4-C5-O6-H28 -58°; C4-C5-C7-C8 -107°; C2-C3-C9-O10 116° | 1.47
5: C2-C3-C4-C5 -62°; C3-C4-C5-O6 -64°; C4-C5-O6-H28 -170°; C4-C5-C7-C8 -122°; C2-C3-C9-O10 -172° | 2.08